Calculated positions (bohr), a relaxed molecule. Atoms in the order of the SMILES, hydrogens last

**C=C/C=C(\C(=O)C=O)c1ccco1**

Positions:
C1 -2.812 0.768 -6.738
C2 -1.102 -0.092 -5.078
C3 -1.446 0.230 -2.386
C4 0.147 -0.510 -0.529
C5 2.509 -1.930 -1.076
O6 2.718 -3.540 -2.699
C7 4.909 -1.232 0.365
O8 5.247 0.819 1.287
C9 -0.345 0.101 2.100
C10 -1.623 1.988 3.294
C11 -1.421 1.487 5.938
C12 -0.034 -0.654 6.157
O13 0.637 -1.535 3.841
H14 -4.511 1.718 -6.110
H15 -2.551 0.534 -8.746
H16 0.566 -1.066 -5.736
H17 -3.145 1.227 -1.814
H18 6.366 -2.719 0.316
H19 -2.537 3.568 2.401
H20 -2.186 2.583 7.468
H21 0.611 -1.745 7.742